# Effects of one substituent (computed, isolated molecules, 298.15 K, ±0.02 eV)

## Bond dissociation enthalpy

substituent	molecule	product	bond dissociation enthalpy (eV)
acetoxy	CC(=O)OCOCC(N)=O	[CH2]OC(C)=O + NC(=O)C[O]	3.841
methoxy	COCOCC(N)=O	[CH2]OC + NC(=O)C[O]	3.831
bromo	NC(=O)COCBr	NC(=O)C[O] + [CH2]Br	3.723
acetyl	CC(=O)COCC(N)=O	[CH2]C(C)=O + NC(=O)C[O]	3.385
dihydroxyboryl	NC(=O)COCB(O)O	NC(=O)C[O] + [CH2]B(O)O	3.470
hydroxy	NC(=O)COCO	NC(=O)C[O] + [CH2]O	3.848
methylthio	CSCOCC(N)=O	[CH2]SC + NC(=O)C[O]	3.418
cyclobutyl	NC(=O)COCC1CCC1	NC(=O)C[O] + [CH2]C1CCC1	3.688
nitro	NC(=O)COC[N+](=O)[O-]	NC(=O)C[O] + [CH2][N+](=O)[O-]	3.687
mercapto	NC(=O)COCS	NC(=O)C[O] + [CH2]S	3.453
phenyl	NC(=O)COCc1ccccc1	NC(=O)C[O] + [CH2]c1ccccc1	3.163
methyl	CCOCC(N)=O	[CH2]C + NC(=O)C[O]	3.725

substituent	molecule	product	bond dissociation enthalpy (eV)
methylsulfonyl	CS(=O)(=O)CN(C=O)CO	CS(=O)(=O)CN([C]=O)CO + [H]	4.181
difluoromethyl	O=CN(CO)CC(F)F	O=[C]N(CO)CC(F)F + [H]	4.132
H	CN(C=O)CO	CN([C]=O)CO + [H]	4.122
bromo	O=CN(CO)CBr	O=[C]N(CO)CBr + [H]	4.135
methoxymethyl	COCCN(C=O)CO	COCCN([C]=O)CO + [H]	4.134
isopropyl	CC(C)CN(C=O)CO	CC(C)CN([C]=O)CO + [H]	4.141
propargyl	C#CCCN(C=O)CO	C#CCCN([C]=O)CO + [H]	4.129
fluoro	O=CN(CO)CF	O=[C]N(CO)CF + [H]	4.146
2-furyl	O=CN(CO)Cc1ccco1	O=[C]N(CO)Cc1ccco1 + [H]	4.119
trifluoromethyl	O=CN(CO)CC(F)(F)F	O=[C]N(CO)CC(F)(F)F + [H]	4.121
benzyl	O=CN(CO)CCc1ccccc1	O=[C]N(CO)CCc1ccccc1 + [H]	4.112
cyclobutyl	O=CN(CO)CC1CCC1	O=[C]N(CO)CC1CCC1 + [H]	4.135

## Deprotonation enthalpy

substituent	molecule	product	deprotonation enthalpy (eV)
hydroxymethyl	O=C(NC(CO)C(=O)O)c1ccccc1	O=C([N-]C(CO)C(=O)O)c1ccccc1	14.431
chloro	O=C(NC(Cl)C(=O)O)c1ccccc1	O=C([N-]C(Cl)C(=O)O)c1ccccc1	14.128
ethynyl	C#CC(NC(=O)c1ccccc1)C(=O)O	C#CC([N-]C(=O)c1ccccc1)C(=O)O	14.274
amino	NC(NC(=O)c1ccccc1)C(=O)O	NC([N-]C(=O)c1ccccc1)C(=O)O	14.418
H	O=C(O)CNC(=O)c1ccccc1	O=C(O)C[N-]C(=O)c1ccccc1	14.471
acetoxy	CC(=O)OC(NC(=O)c1ccccc1)C(=O)O	CC(=O)OC([N-]C(=O)c1ccccc1)C(=O)O	14.220
fluoro	O=C(NC(F)C(=O)O)c1ccccc1	O=C([N-]C(F)C(=O)O)c1ccccc1	14.137
nitro	O=C(NC(C(=O)O)[N+](=O)[O-])c1ccccc1	O=C([N-]C(C(=O)O)[N+](=O)[O-])c1ccccc1	13.906
bromo	O=C(NC(Br)C(=O)O)c1ccccc1	O=C([N-]C(Br)C(=O)O)c1ccccc1	14.074
acetamido	CC(=O)NC(NC(=O)c1ccccc1)C(=O)O	CC(=O)NC([N-]C(=O)c1ccccc1)C(=O)O	14.162
cyclopropyl	O=C(NC(C(=O)O)C1CC1)c1ccccc1	O=C([N-]C(C(=O)O)C1CC1)c1ccccc1	14.452
dimethylamino	CN(C)C(NC(=O)c1ccccc1)C(=O)O	CN(C)C([N-]C(=O)c1ccccc1)C(=O)O	14.494